Relaxed molecules: computed positions (Å); atoms in the order of the SMILES, hydrogens last

C1: at (0.544, -3.071, 0.719)
C2: at (0.828, -1.775, 0.001)
O3: at (1.825, -1.111, 0.243)
N4: at (-0.090, -1.403, -0.925)
C5: at (0.025, -0.170, -1.669)
C6: at (-0.676, 0.985, -0.970)
O7: at (-0.079, 1.250, 0.302)
C8: at (1.128, 1.881, 0.254)
C9: at (1.786, 1.875, 1.593)
O10: at (1.574, 2.346, -0.759)
C11: at (-2.144, 0.651, -0.745)
N12: at (-2.675, 1.082, 0.417)
O13: at (-2.775, 0.054, -1.599)
H14: at (-0.340, -3.583, 0.347)
H15: at (0.417, -2.857, 1.777)
H16: at (1.410, -3.720, 0.613)
H17: at (-0.921, -1.953, -1.045)
H18: at (-0.426, -0.303, -2.649)
H19: at (1.078, 0.068, -1.783)
H20: at (-0.617, 1.877, -1.595)
H21: at (2.589, 2.604, 1.604)
H22: at (2.189, 0.875, 1.744)
H23: at (1.067, 2.081, 2.382)
H24: at (-3.634, 0.862, 0.610)
H25: at (-2.082, 1.454, 1.133)

Bonds of each atom but hydrogen, with their lengths:
C1: C2 1.509, H14 1.087, H15 1.087, H16 1.087
C2: C1 1.509, O3 1.222, N4 1.356
O3: C2 1.222
N4: C2 1.356, C5 1.445, H17 1.004
C5: N4 1.445, C6 1.521, H18 1.087, H19 1.086
C6: C5 1.521, O7 1.430, C11 1.522, H20 1.091
O7: C6 1.430, C8 1.363
C8: O7 1.363, C9 1.492, O10 1.201
C9: C8 1.492, H21 1.085, H22 1.089, H23 1.087
O10: C8 1.201
C11: C6 1.522, N12 1.348, O13 1.218
N12: C11 1.348, H24 1.003, H25 1.001
O13: C11 1.218

Double bonds: C2=O3, C8=O10, C11=O13

C6 [C@H]: H20, O7, C11 anticlockwise seen from C5

SMILES: CC(=O)NC[C@H](OC(C)=O)C(N)=O


C1: at (3.937, 2.266, 3.136)
C2: at (2.906, 1.572, 2.292)
C3: at (3.176, 1.237, 0.963)
C4: at (2.220, 0.622, 0.171)
C5: at (0.955, 0.320, 0.687)
C6: at (-0.060, -0.331, -0.129)
C7: at (-0.123, -0.778, -1.397)
C8: at (-1.516, -1.345, -1.236)
N9: at (-2.557, -0.788, -2.077)
C10: at (-3.849, -1.316, -1.674)
C11: at (-2.303, -1.108, -3.470)
C12: at (-1.466, -0.777, 0.216)
C13: at (0.683, 0.652, 2.014)
C14: at (1.647, 1.267, 2.804)
H15: at (4.945, 1.987, 2.833)
H16: at (3.815, 2.018, 4.189)
H17: at (3.851, 3.350, 3.039)
H18: at (4.151, 1.459, 0.549)
H19: at (2.453, 0.366, -0.854)
H20: at (0.573, -0.780, -2.225)
H21: at (-1.541, -2.448, -1.257)
H22: at (-4.039, -1.072, -0.630)
H23: at (-3.904, -2.410, -1.790)
H24: at (-4.631, -0.866, -2.281)
H25: at (-3.090, -0.681, -4.090)
H26: at (-2.275, -2.195, -3.649)
H27: at (-1.353, -0.681, -3.782)
H28: at (-2.175, 0.035, 0.374)
H29: at (-1.555, -1.514, 1.016)
H30: at (-0.291, 0.423, 2.429)
H31: at (1.419, 1.512, 3.834)

Bonds of each atom but hydrogen, with their lengths:
C1: C2 1.502, H15 1.089, H16 1.089, H17 1.092
C2: C1 1.502, C3 1.397, C14 1.393
C3: C2 1.397, C4 1.385, H18 1.082
C4: C3 1.385, C5 1.399, H19 1.082
C5: C4 1.399, C6 1.456, C13 1.395
C6: C5 1.456, C7 1.346, C12 1.515
C7: C6 1.346, C8 1.513, H20 1.082
C8: C7 1.513, N9 1.450, C12 1.560, H21 1.103
N9: C8 1.450, C10 1.453, C11 1.452
C10: N9 1.453, H22 1.089, H23 1.102, H24 1.087
C11: N9 1.452, H25 1.089, H26 1.102, H27 1.087
C12: C6 1.515, C8 1.560, H28 1.089, H29 1.091
C13: C5 1.395, C14 1.390, H30 1.083
C14: C2 1.393, C13 1.390, H31 1.083

Double bond: C6=C7
Aromatic bonds: C2:C3, C2:C14, C3:C4, C4:C5, C5:C13, C13:C14

C8 [C@H]: H21, N9, C12 anticlockwise seen from C7

SMILES: Cc1ccc(C2=C[C@H](N(C)C)C2)cc1